# Calculated geometry and vibrations (gas phase, Å, at the energy minimum)

## O=C1C[C@@H]([N+](=O)[O-])CN1C1CC1, C7H10N2O3

Frequencies (harmonic, cm-1): 18, 45, 72, 92, 162, 175, 281, 317, 351, 398, 425, 506, 564, 622, 647, 723, 730, 783, 829, 843, 874, 895, 920, 963, 986, 1037, 1052, 1064, 1081, 1097, 1128, 1154, 1195, 1201, 1222, 1234, 1268, 1298, 1324, 1332, 1350, 1401, 1412, 1452, 1461, 1469, 1514, 1535, 1614, 1793, 3022, 3079, 3098, 3142, 3150, 3160, 3161, 3168, 3242, 3263
Zero-point energy: 110.6 kcal/mol
Entropy at 298.15 K (vibrations below 60 cm^-1 counted as 60): 434.3 J/(mol K)
Rotational constants (GHz): 1.521, 0.742, 0.623

22
O=C1C[C@@H]([N+](=O)[O-])CN1C1CC1
O 0.76 -1.03 2.17
C 0.88 -0.63 1.03
C 1.89 -1.13 0.01
C 1.47 -0.48 -1.30
N 0.55 -1.38 -2.09
O -0.09 -2.22 -1.49
O 0.49 -1.16 -3.29
C 0.64 0.74 -0.87
N 0.14 0.36 0.43
C -0.84 1.13 1.11
C -1.97 0.39 1.76
C -2.21 1.18 0.50
H 2.88 -0.77 0.30
H 1.91 -2.21 -0.03
H 2.27 -0.23 -1.99
H -0.17 0.96 -1.56
H 1.29 1.62 -0.82
H -0.47 2.02 1.61
H -1.95 -0.68 1.68
H -2.34 0.78 2.69
H -2.36 0.63 -0.41
H -2.76 2.11 0.57

## CC(C)(C)C1=C[C@@H]1C(N)=O, C8H13NO

Frequencies (harmonic, cm-1): 33, 50, 93, 159, 210, 219, 222, 254, 272, 277, 320, 352, 358, 412, 509, 530, 573, 624, 668, 725, 790, 842, 876, 952, 955, 963, 968, 994, 1036, 1052, 1062, 1090, 1154, 1248, 1260, 1283, 1299, 1398, 1402, 1416, 1429, 1483, 1490, 1493, 1506, 1507, 1523, 1624, 1760, 1846, 3030, 3032, 3035, 3069, 3108, 3109, 3113, 3114, 3118, 3129, 3301, 3608, 3746
Zero-point energy: 123.0 kcal/mol
Entropy at 298.15 K (vibrations below 60 cm^-1 counted as 60): 440.5 J/(mol K)
Rotational constants (GHz): 2.367, 0.821, 0.801

23
CC(C)(C)C1=C[C@@H]1C(N)=O
C 0.31 -2.14 -0.28
C 0.88 -0.72 -0.30
C 2.05 -0.62 -1.26
C 1.31 -0.33 1.12
C -0.19 0.21 -0.74
C -0.70 1.09 -1.53
C -1.52 0.78 -0.31
C -1.52 1.78 0.81
N -2.64 1.77 1.59
O -0.58 2.52 1.04
H -0.55 -2.21 0.38
H 0.01 -2.45 -1.28
H 1.07 -2.84 0.08
H 1.75 -0.89 -2.28
H 2.85 -1.31 -0.96
H 2.46 0.39 -1.28
H 0.48 -0.40 1.81
H 1.68 0.70 1.14
H 2.11 -1.00 1.45
H -0.66 1.72 -2.40
H -2.42 0.18 -0.40
H -2.73 2.48 2.29
H -3.45 1.27 1.31

## CC(=O)N[C@@H](C=O)/C=C/C(C)(C)C, C10H17NO2

Frequencies (harmonic, cm-1): 20, 41, 55, 64, 85, 103, 142, 165, 175, 235, 253, 264, 285, 302, 312, 339, 359, 415, 420, 462, 477, 506, 594, 633, 657, 697, 785, 850, 869, 940, 948, 958, 963, 990, 1009, 1015, 1031, 1049, 1051, 1062, 1089, 1190, 1222, 1246, 1256, 1295, 1315, 1332, 1361, 1363, 1398, 1403, 1408, 1412, 1429, 1482, 1486, 1491, 1492, 1494, 1510, 1511, 1526, 1544, 1706, 1734, 1776, 2980, 3017, 3025, 3027, 3033, 3059, 3101, 3103, 3106, 3108, 3110, 3112, 3114, 3145, 3148, 3198, 3624
Zero-point energy: 161.6 kcal/mol
Entropy at 298.15 K (vibrations below 60 cm^-1 counted as 60): 524.4 J/(mol K)
Rotational constants (GHz): 1.102, 0.424, 0.355

30
CC(=O)N[C@@H](C=O)/C=C/C(C)(C)C
C -1.20 -1.40 4.06
C -1.00 -1.69 2.59
O -0.30 -2.60 2.19
N -1.65 -0.86 1.74
C -1.58 -1.07 0.31
C -2.71 -0.31 -0.35
O -3.45 0.43 0.25
C -0.25 -0.68 -0.28
C -0.02 0.47 -0.92
C 1.29 0.93 -1.50
C 1.10 1.17 -3.00
C 2.41 -0.08 -1.28
C 1.66 2.26 -0.83
H -0.22 -1.25 4.51
H -1.83 -0.53 4.24
H -1.65 -2.28 4.52
H -2.28 -0.15 2.06
H -1.74 -2.13 0.10
H -2.81 -0.47 -1.43
H 0.55 -1.40 -0.11
H -0.84 1.17 -1.06
H 0.30 1.89 -3.18
H 2.02 1.56 -3.44
H 0.85 0.24 -3.51
H 2.58 -0.26 -0.22
H 3.34 0.30 -1.71
H 2.19 -1.03 -1.76
H 0.87 3.00 -0.97
H 1.81 2.12 0.24
H 2.58 2.65 -1.26

## C1=CN(c2ccncc2)C=CN1, C9H9N3

Frequencies (harmonic, cm-1): 47, 57, 161, 189, 235, 348, 396, 428, 491, 504, 526, 574, 611, 667, 683, 713, 717, 741, 762, 806, 830, 883, 886, 966, 979, 998, 999, 1018, 1046, 1083, 1088, 1127, 1183, 1213, 1256, 1265, 1310, 1356, 1384, 1389, 1456, 1461, 1475, 1546, 1599, 1646, 1692, 1751, 3167, 3169, 3219, 3220, 3229, 3230, 3250, 3252, 3640
Zero-point energy: 105.7 kcal/mol
Entropy at 298.15 K (vibrations below 60 cm^-1 counted as 60): 403.4 J/(mol K)
Rotational constants (GHz): 2.852, 0.575, 0.488

21
C1=CN(c2ccncc2)C=CN1
C 1.53 -2.12 0.98
C 1.29 -0.81 0.85
N 0.03 -0.37 0.39
C -0.14 0.83 -0.27
C -1.40 1.26 -0.70
C -1.51 2.48 -1.35
N -0.49 3.31 -1.60
C 0.71 2.88 -1.20
C 0.94 1.68 -0.55
C -1.03 -1.26 0.65
C -0.78 -2.56 0.78
N 0.53 -3.05 0.63
H 2.46 -2.50 1.37
H 2.01 -0.07 1.16
H -2.28 0.66 -0.57
H -2.48 2.82 -1.68
H 1.54 3.53 -1.42
H 1.96 1.41 -0.30
H -2.01 -0.85 0.81
H -1.55 -3.27 1.02
H 0.68 -3.98 0.99

## C/C(=N/O)[C@@]1(C)[C@@H](F)[C@]1(O)B(O)O, C6H11BFNO4

Frequencies (harmonic, cm-1): 56, 61, 87, 142, 156, 167, 202, 211, 223, 246, 273, 283, 317, 320, 348, 370, 397, 450, 483, 506, 541, 566, 611, 639, 650, 671, 718, 742, 852, 947, 961, 1002, 1036, 1042, 1060, 1069, 1086, 1129, 1146, 1159, 1177, 1275, 1325, 1353, 1383, 1402, 1417, 1419, 1453, 1469, 1484, 1497, 1507, 1514, 1697, 3043, 3045, 3119, 3121, 3152, 3159, 3194, 3783, 3814, 3844, 3853
Zero-point energy: 116.4 kcal/mol
Entropy at 298.15 K (vibrations below 60 cm^-1 counted as 60): 487.8 J/(mol K)
Rotational constants (GHz): 1.271, 0.562, 0.550

24
C/C(=N/O)[C@@]1(C)[C@@H](F)[C@]1(O)B(O)O
C -1.01 -0.76 -2.13
C 0.28 -0.84 -1.36
N 1.26 -1.42 -1.94
O 2.37 -1.53 -1.10
C 0.32 -0.40 0.06
C 0.02 -1.53 1.03
C 1.30 0.62 0.50
F 2.09 1.22 -0.44
C -0.16 1.03 0.40
O -0.44 1.87 -0.71
B -1.02 1.43 1.64
O -0.84 0.82 2.84
O -1.93 2.43 1.51
H -1.31 0.27 -2.26
H -0.89 -1.25 -3.09
H -1.80 -1.27 -1.57
H 3.02 -1.94 -1.68
H -0.99 -1.91 0.87
H 0.10 -1.20 2.06
H 0.74 -2.34 0.86
H 1.79 0.54 1.45
H 0.40 2.16 -1.08
H -1.41 1.20 3.52
H -1.90 2.78 0.62

## C/C(=N\O)[C@@]1(C)[C@@H](F)[C@]1(O)B(O)O, C6H11BFNO4

Frequencies (harmonic, cm-1): 50, 67, 75, 99, 133, 144, 192, 212, 225, 237, 276, 298, 316, 330, 355, 403, 441, 477, 497, 522, 542, 562, 602, 615, 693, 709, 724, 763, 857, 929, 973, 1003, 1033, 1041, 1052, 1065, 1090, 1134, 1151, 1156, 1191, 1280, 1346, 1368, 1402, 1408, 1421, 1425, 1453, 1466, 1482, 1489, 1507, 1516, 1703, 3039, 3054, 3108, 3126, 3153, 3156, 3182, 3674, 3786, 3842, 3855
Zero-point energy: 116.5 kcal/mol
Entropy at 298.15 K (vibrations below 60 cm^-1 counted as 60): 491.9 J/(mol K)
Rotational constants (GHz): 1.244, 0.543, 0.508

24
C/C(=N\O)[C@@]1(C)[C@@H](F)[C@]1(O)B(O)O
C -2.16 1.61 0.24
C -1.13 0.60 0.66
N -1.01 0.17 1.86
O -1.96 0.75 2.71
C -0.21 0.03 -0.36
C -0.90 -0.94 -1.30
C 0.82 0.96 -0.90
F 0.86 2.21 -0.36
C 1.26 -0.18 0.01
O 1.70 0.17 1.30
B 2.15 -1.33 -0.58
O 3.07 -1.91 0.23
O 2.04 -1.72 -1.88
H -2.07 1.82 -0.82
H -2.02 2.53 0.81
H -3.16 1.24 0.47
H -1.77 0.33 3.55
H -1.79 -0.47 -1.73
H -0.25 -1.24 -2.11
H -1.21 -1.83 -0.76
H 1.09 0.95 -1.94
H 0.92 0.15 1.88
H 3.04 -1.48 1.10
H 2.68 -2.40 -2.10